**Isomers (calculated, isolated molecules, 298.15 K, from a machine-learned potential, ±0.2 kcal/mol)**

C10H12O3:

| isomer | ΔH relative to the lowest isomer listed (kcal/mol) |
| --- | --- |
| COc1ccc(CO/C=C/O)cc1 | 4.7 |
| COc1ccc(CO/C=C\O)cc1 | 0.0 |

C7H12N2O:

| isomer | ΔH relative to the lowest isomer listed (kcal/mol) |
| --- | --- |
| C=C(C)/C=N\CNC(C)=O | 7.1 |
| C=C(C)/C=N/CNC(C)=O | 0.0 |

C9H20N2O:

| isomer | ΔH relative to the lowest isomer listed (kcal/mol) |
| --- | --- |
| CN[C@H]1CCO[C@H](C)[C@@H](CN)C1 | 0.6 |
| CN[C@H]1CCO[C@@H](C)[C@H](CN)C1 | 1.3 |
| CN[C@H]1CCO[C@H](C)[C@H](CN)C1 | 1.7 |
| CN[C@H]1CCO[C@@H](C)[C@@H](CN)C1 | 0.0 |